# Bond lengths and angles, calculated (gas phase, atoms numbered as in the SMILES, hydrogens last)

## O=C(/C=C(\O)c1cccs1)CBr

bond: length (Å)
O1=C2: 1.240
C2-C3: 1.434
C3=C4: 1.368
C4-O5: 1.326
C4-C6: 1.453
C6:C7: 1.374
C7:C8: 1.415
C8:C9: 1.368
C9:S10: 1.707
C2-C11: 1.510
C11-Br12: 1.941
S10:C6: 1.720
C3-H13: 1.079
O5-H14: 0.993
C7-H15: 1.078
C8-H16: 1.078
C9-H17: 1.077
C11-H18: 1.083
C11-H19: 1.086

angle: value (degrees)
O1-C2-C3: 123.1
O1-C2-C11: 117.9
C3-C2-C11: 119.0
C2-C3-C4: 120.1
C3-C4-O5: 122.2
C3-C4-C6: 124.1
O5-C4-C6: 113.7
C4-C6-C7: 126.0
C4-C6-S10: 122.7
C7-C6-S10: 111.3
C6-C7-C8: 112.6
C7-C8-C9: 112.3
C8-C9-S10: 112.1
C9-S10-C6: 91.8

## O=C(/C=C(\O)c1cccs1)CCl

bond: length (Å)
O1=C2: 1.243
C2-C3: 1.427
C3=C4: 1.373
C4-O5: 1.322
C4-C6: 1.452
C6:C7: 1.374
C7:C8: 1.415
C8:C9: 1.368
C9:S10: 1.707
C2-C11: 1.516
C11-Cl12: 1.776
S10:C6: 1.720
C3-H13: 1.077
O5-H14: 0.997
C7-H15: 1.078
C8-H16: 1.078
C9-H17: 1.077
C11-H18: 1.086
C11-H19: 1.086

angle: value (degrees)
O1-C2-C3: 123.2
O1-C2-C11: 114.7
C3-C2-C11: 122.1
C2-C3-C4: 119.5
C3-C4-O5: 122.3
C3-C4-C6: 123.8
O5-C4-C6: 114.0
C4-C6-C7: 126.2
C4-C6-S10: 122.5
C7-C6-S10: 111.3
C6-C7-C8: 112.5
C7-C8-C9: 112.3
C8-C9-S10: 112.2
C9-S10-C6: 91.7

## O=C(/C=C(\O)c1cccs1)CO

bond: length (Å)
O1=C2: 1.241
C2-C3: 1.433
C3=C4: 1.367
C4-O5: 1.327
C4-C6: 1.453
C6:C7: 1.373
C7:C8: 1.416
C8:C9: 1.368
C9:S10: 1.707
C2-C11: 1.511
C11-O12: 1.397
S10:C6: 1.721
C3-H13: 1.079
O5-H14: 0.990
C7-H15: 1.078
C8-H16: 1.078
C9-H17: 1.077
C11-H18: 1.095
C11-H19: 1.094
O12-H20: 0.967

angle: value (degrees)
O1-C2-C3: 123.2
O1-C2-C11: 118.0
C3-C2-C11: 118.8
C2-C3-C4: 120.5
C3-C4-O5: 122.2
C3-C4-C6: 124.2
O5-C4-C6: 113.6
C4-C6-C7: 126.1
C4-C6-S10: 122.6
C7-C6-S10: 111.3
C6-C7-C8: 112.6
C7-C8-C9: 112.3
C8-C9-S10: 112.1
C9-S10-C6: 91.8